Conformers of CC(=O)c1ccccc1/C=C(\B(O)O)[C@@H]1NCNC[C@@H]1F (calculated, isolated molecules, atoms numbered as in the SMILES, hydrogens last, from a machine-learned potential, ±0.004 eV):

conformer  shape                                                                                                                                                                           energy above the lowest (eV)
1          C1-C2-C4-C5 -17°; C8-C9-C10-C11 75°; C10-C11-B12-O13 -23°; C11-B12-O13-H30 -1°; C11-B12-O14-H31 -179°; C11 on C15 equatorial; F21 on C20 axial                                  0.000
2          C1-C2-C4-C5 139°; C8-C9-C10-C11 125°; C10-C11-B12-O13 133°; C11-B12-O13-H30 -179°; C11-B12-O14-H31 3°; C11 on C15 equatorial; F21 on C20 axial                                  0.008
3          C1-C2-C4-C5 49°; C8-C9-C10-C11 83°; C10-C11-B12-O13 -101°; C11-B12-O13-H30 179°; C11-B12-O14-H31 -2°; C11 on C15 equatorial; F21 on C20 axial; hydrogen bond O14-H···O3 2.03 Å  0.069
4          C1-C2-C4-C5 119°; C8-C9-C10-C11 132°; C10-C11-B12-O13 -40°; C11-B12-O13-H30 168°; C11-B12-O14-H31 -178°; C11 on C15 equatorial; F21 on C20 axial                                0.145
5          C1-C2-C4-C5 -12°; C8-C9-C10-C11 62°; C10-C11-B12-O13 36°; C11-B12-O13-H30 -178°; C11-B12-O14-H31 -179°; C11 on C15 equatorial; F21 on C20 axial                                 0.162